## Computed conformers (gas phase, atoms numbered as in the SMILES, hydrogens last, ±0.4 kJ/mol)

### C1CC[C@@H]2CCC[C@H]2OC1

| conformer | shape | relative energy (kJ/mol) |
| --- | --- | --- |
| 1 | differs in other angles | 0.0 |
| 2 | differs in other angles | 2.4 |
| 3 | differs in other angles | 17.1 |

### C#CCNC(=S)Nc1ccccc1

| conformer | shape | relative energy (kJ/mol) |
| --- | --- | --- |
| 1 | C2-C3-N4-C5 176°; C3-N4-C5-S6 -2°; N4-C5-N7-C8 -4°; C5-N7-C8-C9 54° | 0.0 |
| 2 | C2-C3-N4-C5 89°; C3-N4-C5-S6 10°; N4-C5-N7-C8 0°; C5-N7-C8-C9 128° | 4.7 |
| 3 | C2-C3-N4-C5 -180°; C3-N4-C5-S6 4°; N4-C5-N7-C8 -177°; C5-N7-C8-C9 134° | 13.9 |
| 4 | C2-C3-N4-C5 76°; C3-N4-C5-S6 164°; N4-C5-N7-C8 -180°; C5-N7-C8-C9 -47° | 14.0 |